## Bond dissociation enthalpies (computed, gas phase, 298.15 K, from a machine-learned potential, ±0.02 eV)

### NCNc1cccc(Br)c1

bond: radicals formed; bond dissociation enthalpy (eV)
- C-H: NCNc1cc[c]c(Br)c1 + [H]; 4.990
- C-H: NCNc1[c]c(Br)ccc1 + [H]; 4.910
- C-H: NCNc1[c]ccc(Br)c1 + [H]; 4.886
- C-H: NCNc1c[c]cc(Br)c1 + [H]; 4.875
- N-H: [NH]CNc1cccc(Br)c1 + [H]; 4.400
- C-N: [NH]CN + Brc1c[c]ccc1; 4.370
- C-H: N[CH]Nc1cccc(Br)c1 + [H]; 3.923
- N-H: NC[N]c1cccc(Br)c1 + [H]; 3.880
- C-Br: NCNc1c[c]ccc1 + [Br]; 3.564
- C-N: [NH2] + [CH2]Nc1cccc(Br)c1; 3.480
- C-N: [CH2]N + [NH]c1cccc(Br)c1; 3.041

### NCNc1cccc(C(=O)O)c1

- C-H: NCNc1cc[c]c(C(=O)O)c1 + [H]; 4.983
- C-H: NCNc1[c]c(C(=O)O)ccc1 + [H]; 4.906
- C-H: NCNc1c[c]cc(C(=O)O)c1 + [H]; 4.888
- C-H: NCNc1[c]ccc(C(=O)O)c1 + [H]; 4.863
- C-O: NCNc1cccc([C]=O)c1 + [OH]; 4.749
- O-H: NCNc1cccc(C([O])=O)c1 + [H]; 4.734
- C-C: NCNc1c[c]ccc1 + O=[C]O; 4.635
- N-H: [NH]CNc1cccc(C(=O)O)c1 + [H]; 4.406
- C-N: [NH]CN + O=C(O)c1c[c]ccc1; 4.379
- C-H: N[CH]Nc1cccc(C(=O)O)c1 + [H]; 3.923
- N-H: NC[N]c1cccc(C(=O)O)c1 + [H]; 3.891
- C-N: [NH2] + [CH2]Nc1cccc(C(=O)O)c1; 3.473
- C-N: [CH2]N + [NH]c1cccc(C(=O)O)c1; 3.049

### NCNc1cccc(C(N)=O)c1

- C-H: NCNc1c[c]cc(C(N)=O)c1 + [H]; 4.875
- C-H: NCNc1[c]ccc(C(N)=O)c1 + [H]; 4.862
- C-H: NCNc1cc[c]c(C(N)=O)c1 + [H]; 4.852
- C-H: NCNc1[c]c(C(N)=O)ccc1 + [H]; 4.826
- N-H: [NH]C(=O)c1cccc(NCN)c1 + [H]; 4.790
- N-H: [NH]CNc1cccc(C(N)=O)c1 + [H]; 4.388
- C-N: [NH]CN + NC(=O)c1c[c]ccc1; 4.383
- C-C: NCNc1c[c]ccc1 + N[C]=O; 4.368
- C-N: NCNc1cccc([C]=O)c1 + [NH2]; 4.256
- C-H: N[CH]Nc1cccc(C(N)=O)c1 + [H]; 3.934
- N-H: NC[N]c1cccc(C(N)=O)c1 + [H]; 3.874
- C-N: [NH2] + [CH2]Nc1cccc(C(N)=O)c1; 3.468
- C-N: [CH2]N + [NH]c1cccc(C(N)=O)c1; 3.028